Enthalpies of homolysis, calculated (gas phase, 298.15 K, from a machine-learned potential, ±0.02 eV):

CC(N=[N+]=[N-])C1CCC1

bond	radicals formed	enthalpy of homolysis (eV)
C-C	methyl radical, [CH3] + [N-]=[N+]=N[CH]C1CCC1	3.538
C-N	C[CH]C1CCC1 + [N]=[N+]=[N-]	3.165
C-C	C[CH]N=[N+]=[N-] + [CH]1CCC1	3.571
C-H	[CH2]C(N=[N+]=[N-])C1CCC1 + hydrogen atom, [H]	4.454
C-H	C[C](N=[N+]=[N-])C1CCC1 + hydrogen atom, [H]	3.886
C-H	CC(N=[N+]=[N-])[C]1CCC1 + hydrogen atom, [H]	4.288
C-H	CC(N=[N+]=[N-])C1[CH]CC1 + hydrogen atom, [H]	4.348
C-H	CC(N=[N+]=[N-])C1C[CH]C1 + hydrogen atom, [H]	4.341

COC(=O)NCN

bond	radicals formed	enthalpy of homolysis (eV)
C-O	methyl radical, [CH3] + NCNC([O])=O	3.816
C-O	methoxy radical, C[O] + NCN[C]=O	4.321
C-N	CO[C]=O + [NH]CN	4.431
C-N	COC([NH])=O + [CH2]N	4.024
C-N	[CH2]NC(=O)OC + amino radical, [NH2]	3.622
C-H	[CH2]OC(=O)NCN + hydrogen atom, [H]	4.299
N-H	COC(=O)[N]CN + hydrogen atom, [H]	4.712
C-H	COC(=O)N[CH]N + hydrogen atom, [H]	4.092
N-H	COC(=O)NC[NH] + hydrogen atom, [H]	4.442

C=CCCCCCF

bond	radicals formed	enthalpy of homolysis (eV)
C-C	vinyl radical, [CH]=C + [CH2]CCCCF	4.346
C-C	allyl radical, [CH2]C=C + [CH2]CCCF	3.231
C-C	[CH2]CC=C + [CH2]CCF	3.874
C-C	[CH2]CCC=C + [CH2]CF	3.909
C-C	[CH2]CCCC=C + [CH2]F	3.986
C-F	[CH2]CCCCC=C + fluorine atom, [F]	4.909
C-H	[CH]=CCCCCCF + hydrogen atom, [H]	4.819
C-H	C=[C]CCCCCF + hydrogen atom, [H]	4.674
C-H	C=C[CH]CCCCF + hydrogen atom, [H]	3.706
C-H	C=CC[CH]CCCF + hydrogen atom, [H]	4.307
C-H	C=CCC[CH]CCF + hydrogen atom, [H]	4.299
C-H	C=CCCC[CH]CF + hydrogen atom, [H]	4.331
C-H	C=CCCCC[CH]F + hydrogen atom, [H]	4.319

C#CC=CC[N+](=O)[O-]

bond	radicals formed	enthalpy of homolysis (eV)
C-C	[C]#C + [CH]=CC[N+](=O)[O-]	6.015
C-C	[CH]=CC#C + [CH2][N+](=O)[O-]	4.452
C-H	[C]#CC=CC[N+](=O)[O-] + hydrogen atom, [H]	5.724
C-H	C#C[C]=CC[N+](=O)[O-] + hydrogen atom, [H]	4.446
C-H	C#CC=[C]C[N+](=O)[O-] + hydrogen atom, [H]	4.898
C-H	C#CC=C[CH][N+](=O)[O-] + hydrogen atom, [H]	3.500
C-N	C#CC=C[CH2] + O=[N+][O-]	1.795

CN(C)CNC(=O)CN

bond	radicals formed	enthalpy of homolysis (eV)
C-N	methyl radical, [CH3] + C[N]CNC(=O)CN	3.469
C-N	C[N]C + [CH2]NC(=O)CN	3.266
C-N	[CH2]N(C)C + [NH]C(=O)CN	3.987
C-N	CN(C)C[NH] + NC[C]=O	4.257
C-C	CN(C)CN[C]=O + [CH2]N	3.554
C-N	[CH2]C(=O)NCN(C)C + amino radical, [NH2]	3.658
C-H	[CH2]N(C)CNC(=O)CN + hydrogen atom, [H]	3.994
C-H	CN(C)[CH]NC(=O)CN + hydrogen atom, [H]	4.016
N-H	CN(C)C[N]C(=O)CN + hydrogen atom, [H]	4.717
C-H	CN(C)CNC(=O)[CH]N + hydrogen atom, [H]	3.620
N-H	CN(C)CNC(=O)C[NH] + hydrogen atom, [H]	4.321

isopropylcyclohexane, CC(C)C1CCCCC1

bond	radicals formed	enthalpy of homolysis (eV)
C-C	methyl radical, [CH3] + C[CH]C1CCCCC1	3.764
C-C	isopropyl radical, C[CH]C + [CH]1CCCCC1	3.700
C-H	[CH2]C(C)C1CCCCC1 + hydrogen atom, [H]	4.384
C-H	C[C](C)C1CCCCC1 + hydrogen atom, [H]	4.173
C-H	CC(C)[C]1CCCCC1 + hydrogen atom, [H]	4.198
C-H	CC(C)C1[CH]CCCC1 + hydrogen atom, [H]	4.274
C-H	CC(C)C1C[CH]CCC1 + hydrogen atom, [H]	4.281
C-H	CC(C)C1CC[CH]CC1 + hydrogen atom, [H]	4.292